**Calculated conformers (isolated molecules, atoms numbered as in the SMILES, hydrogens last, ±0.4 kJ/mol)**

**NN[C@@H]1CC[C@@H]2[C@@H](/N=C/[C@H]3OCC[C@@H]4CC[C@@]4(/C=N/O)S3)C[C@H]2S1**

conformer: shape | ΔE (kJ/mol)
- 1: H25-N1-N2-C3 84°; N1-N2-C3-C4 74°; C6-C7-N8-C9 -130°; N8-C9-C10-O11 133°; C16-C17-C18-N19 -1°; N2 on C3 axial; C7 on C6 equatorial; C22 on C23 equatorial | 0.00
- 2: H25-N1-N2-C3 80°; N1-N2-C3-C4 60°; C6-C7-N8-C9 -127°; N8-C9-C10-O11 136°; C16-C17-C18-N19 -107° | 2.62
- 3: H25-N1-N2-C3 79°; N1-N2-C3-C4 59°; C6-C7-N8-C9 -125°; N8-C9-C10-O11 140°; C16-C17-C18-N19 -109° | 2.67
- 4: H25-N1-N2-C3 -87°; N1-N2-C3-C4 -175°; C6-C7-N8-C9 -135°; N8-C9-C10-O11 130°; C16-C17-C18-N19 -110° | 9.26
- 5: H25-N1-N2-C3 -37°; N1-N2-C3-C4 179°; C6-C7-N8-C9 -128°; N8-C9-C10-O11 132°; C16-C17-C18-N19 11° | 10.12

**NN[C@@H]1CC[C@@H]2[C@@H](/N=C/[C@H]3OCC[C@H]4CC[C@]4(/C=N\O)S3)C[C@@H]2S1**

- 1: H25-N1-N2-C3 -80°; N1-N2-C3-C4 -168°; C6-C7-N8-C9 -134°; N8-C9-C10-O11 136°; C16-C17-C18-N19 38°; N2 on C3 axial; C7 on C6 axial; C22 on C23 axial | 0.00
- 2: H25-N1-N2-C3 86°; N1-N2-C3-C4 -176°; C6-C7-N8-C9 133°; N8-C9-C10-O11 137°; C16-C17-C18-N19 0° | 11.88
- 3: H25-N1-N2-C3 -32°; N1-N2-C3-C4 -83°; C6-C7-N8-C9 -131°; N8-C9-C10-O11 7°; C16-C17-C18-N19 -65° | 21.89
- 4: H25-N1-N2-C3 -86°; N1-N2-C3-C4 -176°; C6-C7-N8-C9 -132°; N8-C9-C10-O11 9°; C16-C17-C18-N19 0° | 22.91
- 5: H25-N1-N2-C3 156°; N1-N2-C3-C4 -177°; C6-C7-N8-C9 -132°; N8-C9-C10-O11 3°; C16-C17-C18-N19 47° | 25.59